## Calculated bonds broken and formed (gas phase, 298.15 K, bond dissociation enthalpies in kcal/mol, machine-learned potential, ±0.6 kcal/mol)

C=CC([SiH3])OC(=O)Cc1ccc(Cl)cc1 + Br (hydrogen bromide) → Clc1ccc(Br)cc1 + C=CC([SiH3])OC(C)=O: ΔH 6.6 kcal/mol
  broken: C-C in C=CC([SiH3])OC(=O)Cc1ccc(Cl)cc1 100.2, Br-H in Br (hydrogen bromide) 87.2
  formed: C-Br in Clc1ccc(Br)cc1 82.1, C-H in C=CC([SiH3])OC(C)=O 98.7